Computed conformers (gas phase, atoms numbered as in the SMILES, hydrogens last, ±0.4 kJ/mol)

O=C1NC(=O)[C@H](C(F)F)[C@@H]1CCO

conformer,shape,energy above the lowest (kJ/mol)
1,C4-C6-C7-F8 -67°; C6-C10-C11-C12 170°; C10-C11-C12-O13 85°; C11-C12-O13-H22 -59°; hydrogen bond O13-H···O1 1.89 Å,0.0
2,C4-C6-C7-F8 -68°; C6-C10-C11-C12 165°; C10-C11-C12-O13 -60°; C11-C12-O13-H22 172°,0.8
3,C4-C6-C7-F8 -66°; C6-C10-C11-C12 168°; C10-C11-C12-O13 80°; C11-C12-O13-H22 -62°; hydrogen bond O13-H···O1 1.91 Å,1.8
4,C4-C6-C7-F8 172°; C6-C10-C11-C12 160°; C10-C11-C12-O13 -61°; C11-C12-O13-H22 -73°,3.2
5,C4-C6-C7-F8 -175°; C6-C10-C11-C12 -72°; C10-C11-C12-O13 60°; C11-C12-O13-H22 -174°,3.6

O=C1NC(=O)[C@H](C(F)F)[C@@H]1Cc1ccccc1

conformer,shape,energy above the lowest (kJ/mol)
1,C4-C6-C7-F8 174°; C6-C10-C11-C12 81°; C10-C11-C12-C13 -118°,0.0
2,C4-C6-C7-F8 63°; C6-C10-C11-C12 62°; C10-C11-C12-C13 -132°,2.4
3,C4-C6-C7-F8 78°; C6-C10-C11-C12 -54°; C10-C11-C12-C13 108°,2.6
4,C4-C6-C7-F8 77°; C6-C10-C11-C12 -53°; C10-C11-C12-C13 -71°,2.6
5,C4-C6-C7-F8 171°; C6-C10-C11-C12 155°; C10-C11-C12-C13 -85°,4.2

O=C1NC(=O)[C@H](C2CC2)[C@H]1F

conformer,shape,energy above the lowest (kJ/mol)
1,C4-C6-C7-C8 157°,0.0
2,C4-C6-C7-C8 -80°,1.2
3,C4-C6-C7-C8 -34°,1.5

O=C1NC(=O)[C@H](C2CC2)[C@@H]1F

conformer,shape,energy above the lowest (kJ/mol)
1,C4-C6-C7-C8 153°,0.0
2,C4-C6-C7-C8 46°,3.8
3,C4-C6-C7-C8 -88°,5.6
4,C4-C6-C7-C8 -76°,8.2

O=C1NC(=O)[C@H](C2CC2)[C@@H]1Oc1ccccc1

conformer,shape,energy above the lowest (kJ/mol)
1,C4-C6-C7-C8 77°; C6-C10-O11-C12 80°; C10-O11-C12-C13 180°,0.0
2,C4-C6-C7-C8 -30°; C6-C10-O11-C12 81°; C10-O11-C12-C13 174°,1.5
3,C4-C6-C7-C8 86°; C6-C10-O11-C12 157°; C10-O11-C12-C13 -161°,1.6
4,C4-C6-C7-C8 43°; C6-C10-O11-C12 151°; C10-O11-C12-C13 24°,2.9
5,C4-C6-C7-C8 144°; C6-C10-O11-C12 98°; C10-O11-C12-C13 169°,5.3

O=C1NC(=O)[C@H](C2CC2)[C@@H]1S

conformer,shape,energy above the lowest (kJ/mol)
1,C4-C6-C7-C8 158°; C6-C10-S11-H20 -163°,0.0
2,C4-C6-C7-C8 84°; C6-C10-S11-H20 -165°,0.7
3,C4-C6-C7-C8 -33°; C6-C10-S11-H20 -173°,4.2
4,C4-C6-C7-C8 38°; C6-C10-S11-H20 -65°,6.3
5,C4-C6-C7-C8 160°; C6-C10-S11-H20 55°,7.0